## Enthalpies of isomers, computed (isolated molecules, 298.15 K)

### C16H29N5Si (±1.3 kJ/mol)

isomer: enthalpy above the lowest of these (kJ/mol)
- C[Si](C)(C)[C@H]1C[C@H]2CCNC[C@H]2N[C@H]1CCc1nccnn1: 17
- C[Si](C)(C)[C@H]1C[C@@H]2CCNC[C@H]2N[C@H]1CCc1nccnn1: 7
- C[Si](C)(C)[C@H]1C[C@H]2CCNC[C@@H]2N[C@H]1CCc1nccnn1: 6
- C[Si](C)(C)[C@H]1C[C@H]2CCNC[C@@H]2N[C@@H]1CCc1nccnn1: 0

### C8H13NO3 (±2 kJ/mol)

- COC(=O)CNC(=O)CC1CC1: 78
- COC(=O)CC(=O)NCC1CC1: 76
- CC(=O)OCC(=O)NCC1CC1: 73
- CC(=O)OCNC(=O)CC1CC1: 56
- C=CCCC(=O)NCOC(C)=O: 28
- CC(=O)CCNC(=O)CC(C)=O: 0

### C15H18F3NO (±1.3 kJ/mol)

- CCc1cc(C(F)(F)F)ccc1C(=O)N[C@H]1C[C@H]1CC: 3
- CCc1cc(C(F)(F)F)ccc1C(=O)N[C@H]1C[C@@H]1CC: 0

### C8H12N2 (±0.8 kJ/mol)

- C=C(/C=C\N(C)C)CC#N: 25
- C=C(/C=C/N(C)C)CC#N: 0

### C8H11BO3 (±2 kJ/mol)

- CC(=O)/C=C/C=C/C=C/B(O)O: 69
- COB(O)c1ccc(CO)cc1: 17
- OB(O)COCc1ccccc1: 0

### C9H16S2 (±0.9 kJ/mol)

- C1CC[C@H]2CCSC[C@H]2SC1: 14
- C1CC[C@H]2CCSC[C@@H]2SC1: 0

### C13H20N2O2 (±3 kJ/mol)

- CC(C)(C)C[C@H](CN)c1ccc([N+](=O)[O-])cc1: 261
- COCOc1nncc2c1C[C@H](C(C)C)[C@H]2C: 156
- OC[C@]1(CCCc2ccncn2)CCCCO1: 61
- O=C(NC(=O)[C@H]1CCN1)[C@H]1C[C@@H]2CCC[C@@H]2C1: 33
- CC[C@H](C)[C@H]1C[C@H](OCO)c2ncnc(C)c21: 27
- CC(C)(C)[C@H]1C[C@@H](C(=O)Nc2ccc[nH]2)CO1: 0

### C14H18F3NO (±1.2 kJ/mol)

- O[C@](c1ccccc1)([C@@H]1CCCNCC1)C(F)(F)F: 10
- O[C@](c1ccccc1)([C@H]1CCCNCC1)C(F)(F)F: 0